**Bond strengths (computed, isolated molecules, 298.15 K, machine-learned potential, ±0.5 kcal/mol)**

**CC(=O)C1COC(F)C1**

bond  radicals formed                             bond dissociation enthalpy (kcal/mol)
C-C   C[C]=O (acetyl radical) + FC1C[CH]CO1       80.9
C-C   [CH3] (methyl radical) + O=[C]C1COC(F)C1    85.2
C-H   CC(=O)[C]1COC(F)C1 + [H] (hydrogen atom)    88.9
C-H   CC(=O)C1[CH]OC(F)C1 + [H] (hydrogen atom)   95.5
C-H   [CH2]C(=O)C1COC(F)C1 + [H] (hydrogen atom)  95.9
C-H   CC(=O)C1[CH]C(F)OC1 + [H] (hydrogen atom)   100.4
C-H   CC(=O)C1CO[C](F)C1 + [H] (hydrogen atom)    100.8
C-F   CC(=O)C1C[CH]OC1 + [F] (fluorine atom)      117.7

**C#CCC(=O)N(C)CC=C**

bond  radicals formed                              bond dissociation enthalpy (kcal/mol)
C-C   C#C[CH2] + C=CCN(C)[C]=O                     73.6
C-N   C#CCC(=O)[N]C + [CH2]C=C (allyl radical)     75.9
C-H   C#CCC(=O)N(C)[CH]C=C + [H] (hydrogen atom)   83.0
C-H   C#C[CH]C(=O)N(C)CC=C + [H] (hydrogen atom)   88.7
C-N   C#CCC(=O)[N]CC=C + [CH3] (methyl radical)    90.2
C-N   C#CC[C]=O + C=CC[N]C                         92.9
C-H   C#CCC(=O)N([CH2])CC=C + [H] (hydrogen atom)  93.7
C-C   C#CCC(=O)N([CH2])C + [CH]=C (vinyl radical)  94.6
C-H   C#CCC(=O)N(C)C[C]=C + [H] (hydrogen atom)    108.9
C-H   [CH]=CCN(C)C(=O)CC#C + [H] (hydrogen atom)   111.6
C-C   [C]#C + [CH2]C(=O)N(C)CC=C                   120.7
C-H   [C]#CCC(=O)N(C)CC=C + [H] (hydrogen atom)    133.5

**O=CCNc1cccc(F)c1**

bond  radicals formed                              bond dissociation enthalpy (kcal/mol)
C-N   [CH2]C=O + [NH]c1cccc(F)c1                   67.7
C-H   O=C[CH]Nc1cccc(F)c1 + [H] (hydrogen atom)    74.8
C-C   [CH]=O (formyl radical) + [CH2]Nc1cccc(F)c1  75.3
N-H   O=CC[N]c1cccc(F)c1 + [H] (hydrogen atom)     90.6
C-H   O=[C]CNc1cccc(F)c1 + [H] (hydrogen atom)     90.7
C-N   [NH]CC=O + Fc1c[c]ccc1                       101.9
C-H   O=CCNc1c[c]cc(F)c1 + [H] (hydrogen atom)     112.8
C-H   O=CCNc1[c]ccc(F)c1 + [H] (hydrogen atom)     113.8
C-H   O=CCNc1[c]c(F)ccc1 + [H] (hydrogen atom)     115.4
C-H   O=CCNc1cc[c]c(F)c1 + [H] (hydrogen atom)     116.3
C-F   O=CCNc1c[c]ccc1 + [F] (fluorine atom)        126.8

**Cc1cccc(S(=O)(=O)NCC(=O)O)c1**

bond  radicals formed                                         bond dissociation enthalpy (kcal/mol)
N-S   Cc1cccc([S](=O)=O)c1 + [NH]CC(=O)O                      74.0
C-N   Cc1cccc(S([NH])(=O)=O)c1 + [CH2]C(=O)O                  85.1
C-H   Cc1cccc(S(=O)(=O)N[CH]C(=O)O)c1 + [H] (hydrogen atom)   85.3
C-S   Cc1c[c]ccc1 + O=C(O)CN[S](=O)=O                         85.9
C-C   [CH2]NS(=O)(=O)c1cccc(C)c1 + O=[C]O                     87.6
C-H   [CH2]c1cccc(S(=O)(=O)NCC(=O)O)c1 + [H] (hydrogen atom)  89.9
C-C   [CH3] (methyl radical) + O=C(O)CNS(=O)(=O)c1c[c]ccc1    104.0
N-H   Cc1cccc(S(=O)(=O)[N]CC(=O)O)c1 + [H] (hydrogen atom)    106.0
C-O   Cc1cccc(S(=O)(=O)NC[C]=O)c1 + [OH] (hydroxyl radical)   109.9
O-H   Cc1cccc(S(=O)(=O)NCC([O])=O)c1 + [H] (hydrogen atom)    111.1
C-H   Cc1c[c]cc(S(=O)(=O)NCC(=O)O)c1 + [H] (hydrogen atom)    112.8
C-H   Cc1[c]ccc(S(=O)(=O)NCC(=O)O)c1 + [H] (hydrogen atom)    112.9
C-H   Cc1[c]c(S(=O)(=O)NCC(=O)O)ccc1 + [H] (hydrogen atom)    113.9
C-H   Cc1cc[c]c(S(=O)(=O)NCC(=O)O)c1 + [H] (hydrogen atom)    114.5